# Calculated isomers (isolated molecules, 298.15 K)

## C4H5BrO (±0.007 eV)

isomer	enthalpy above the lowest of these (eV)
C/C(Br)=C/C=O	0.000
C/C(Br)=C\C=O	0.039

## C4H5ClF2O (±0.008 eV)

isomer	enthalpy above the lowest of these (eV)
FC(F)[C@H]1O[C@@H]1CCl	0.000
FC(F)[C@H]1O[C@H]1CCl	0.075

## C21H21N (±0.014 eV)

isomer	enthalpy above the lowest of these (eV)
C(=C\C1CCCCC1)/c1cccc2cc3ncccc3cc12	0.000
C(=C/C1CCCCC1)/c1cccc2cc3ncccc3cc12	0.032

## C8H9ClO (±0.02 eV)

isomer	enthalpy above the lowest of these (eV)
OCCc1ccc(Cl)cc1	0.000
OCc1ccc(CCl)cc1	0.073
C=CCc1ccc(CCl)o1	1.100
ClCc1ccc(C2CC2)o1	1.344